Pair of linked rings of single atoms of C, C24, computed

Start (Å):
C 2.61 -0.02 -0.05
C 2.13 1.33 -0.01
C 1.22 2.11 0.08
C 0.03 2.55 0.05
C -1.37 2.18 0.03
C -2.15 1.27 -0.01
C -2.38 0.08 -0.10
C -2.20 -1.21 -0.08
C -1.37 -2.21 -0.06
C 0.09 -2.47 -0.09
C 1.21 -2.15 -0.07
C 2.18 -1.27 0.02
C 5.29 -0.03 0.08
C 4.77 0.03 1.24
C 3.87 -0.06 2.29
C 2.60 -0.01 2.64
C 1.27 0.01 2.33
C 0.36 0.00 1.16
C 0.20 -0.01 0.04
C 0.51 0.02 -1.22
C 1.22 0.07 -2.25
C 2.62 0.07 -2.45
C 3.88 -0.05 -2.11
C 4.81 0.03 -1.32

Relaxed: 2 C12
Energy released: 799 kJ/mol, ±2%

Heated to 2200 K, 1.5 ps at each temperature: C24

Table of single atoms of S and Zn, Zn18S4

Start (Å):
Zn (-5.01, -3.23, 0.04); Zn (-2.65, -3.30, 0.00); Zn (-0.28, -3.33, -0.04); Zn (2.17, -3.29, 0.08); Zn (4.40, -3.24, -0.09); Zn (4.92, -1.40, 0.01); Zn (5.00, 0.99, -0.06); Zn (5.06, 3.27, -0.05); Zn (2.63, 3.23, -0.00); Zn (0.28, 3.24, -0.00); Zn (-2.10, 3.45, 0.14); Zn (-4.46, 3.29, -0.05); Zn (-5.12, 1.39, 0.08); Zn (-5.04, -0.97, -0.00); S (-4.92, -3.28, -2.52); S (-4.91, -3.26, -5.05); Zn (-4.92, 3.30, -2.48); Zn (-4.87, 3.39, -4.90); S (4.85, -3.31, -2.59); S (4.90, -3.23, -4.91); Zn (4.99, 3.31, -2.51); Zn (4.93, 3.32, -4.84)

Relaxed: Zn18S4
Energy released: 420 kcal/mol, ±2%

Heated to 2200 K, 1.5 ps at each temperature: Zn8S3, Zn3S and 7 Zn